# Conformers of CN(C)CCc1cccc(F)c1, calculated (isolated molecules, atoms numbered as in the SMILES, hydrogens last, ±0.004 eV)

| conformer | shape | energy above the lowest (eV) |
| --- | --- | --- |
| 1 | C1-N2-C4-C5 -170°; N2-C4-C5-C6 174°; C4-C5-C6-C7 -91° | 0.000 |
| 2 | C1-N2-C4-C5 165°; N2-C4-C5-C6 -63°; C4-C5-C6-C7 -86° | 0.017 |
| 3 | C1-N2-C4-C5 73°; N2-C4-C5-C6 68°; C4-C5-C6-C7 -80° | 0.021 |
| 4 | C1-N2-C4-C5 -64°; N2-C4-C5-C6 180°; C4-C5-C6-C7 88° | 0.041 |
| 5 | C1-N2-C4-C5 177°; N2-C4-C5-C6 -60°; C4-C5-C6-C7 -9° | 0.055 |